Calculated tautomers (isolated molecules, 298.15 K, machine-learned potential, ±0.3 kcal/mol)

tautomer A: tautomer B | ΔH (A to B) (kcal/mol) | ΔG (A to B) (kcal/mol) | B at equilibrium (%)
N#CNC(=O)NO: N#CNC(O)N=O | 31.9 | 31.5 | <1
N#CNC(=O)NO: N#CN=C(O)NO | 7.2 | 7.3 | <1
N#CNC(=O)NO: N#CNC(O)=NO | 8.2 | 7.6 | <1